## Computed enthalpies of isomers of C11H12F2O2 (gas phase, 298.15 K, ±0.2 kcal/mol)

isomer,enthalpy above the lowest of these (kcal/mol)
COc1ccc(/C=C\OCC(F)F)cc1,0.3
COc1ccc(/C=C/OCC(F)F)cc1,0.0